## Isomers, calculated (gas phase, 298.15 K)

### C11H12N2OS2 (±0.7 kcal/mol)

isomer	relative enthalpy (kcal/mol)
c1ccc(/N=N/[C@@]23CSO[C@@H]2CCS3)cc1	20.9
COc1ccc(N(C)c2csnc2S)cc1	0.0

### C11H12FNO2 (±0.7 kcal/mol)

isomer	relative enthalpy (kcal/mol)
COC(C#N)(Cc1ccc(F)cc1)OC	36.7
N#Cc1ccc(COCOCCF)cc1	34.6
NCC(=O)/C=C\[C@@H](O)c1ccc(F)cc1	28.4
C/N=C(/CC(=O)O)Cc1ccc(F)cc1	6.6
Nc1ccc([C@@H]2C(=O)OC[C@H]2CF)cc1	0.0

### C6H6ClF (±0.18 kcal/mol)

isomer	relative enthalpy (kcal/mol)
F/C=C/C=C\C=C\Cl	1.8
F/C=C/C=C\C=C/Cl	1.4
F/C=C/C=C/C=C/Cl	0.5
F/C=C/C=C/C=C\Cl	0.0

### C13H13NO2 (±0.3 kcal/mol)

isomer	relative enthalpy (kcal/mol)
C=C[C@@H]1C[C@@H]1/C=C\c1ccc([N+](=O)[O-])cc1	1.6
C=C[C@@H]1C[C@H]1/C=C\c1ccc([N+](=O)[O-])cc1	0.4
C=C[C@@H]1C[C@@H]1/C=C/c1ccc([N+](=O)[O-])cc1	0.3
C=C[C@@H]1C[C@H]1/C=C/c1ccc([N+](=O)[O-])cc1	0.0

### C5H7ClO2 (±0.18 kcal/mol)

isomer	relative enthalpy (kcal/mol)
CCC(=O)/C=C(/O)Cl	11.9
CCC(=O)/C=C(\O)Cl	0.0

### C11H9Cl2NO2 (±0.3 kcal/mol)

isomer	relative enthalpy (kcal/mol)
O=C1NC(=O)[C@@H](c2ccc(Cl)cc2)[C@H]1CCl	1.7
O=C1NC(=O)[C@@H](c2ccc(Cl)cc2)[C@@H]1CCl	0.0

### C6H9Cl (±0.3 kcal/mol)

isomer	relative enthalpy (kcal/mol)
CCCC#CCCl	33.3
C#C[C@@H](C)CCCl	31.5
CCC#CCCCl	30.3
CC#C[C@@H](Cl)CC	29.9
C=C(C)[C@@H]1C[C@H]1Cl	26.1
C=C[C@@H]1CC[C@H]1Cl	23.5
C=CC/C=C/CCl	22.5
Cl[C@@H]1C=CCCC1	0.0

### C12H20N4OS (±0.3 kcal/mol)

isomer	relative enthalpy (kcal/mol)
c1nncn1CS[C@@H]1CCN[C@H]2OCCCC[C@H]21	2.1
c1nncn1CS[C@@H]1CCN[C@@H]2OCCCC[C@@H]21	1.9
c1nncn1CS[C@@H]1CCN[C@@H]2OCCCC[C@H]21	0.8
c1nncn1CS[C@@H]1CCN[C@H]2OCCCC[C@@H]21	0.0